**Calculated conformers (isolated molecules, atoms numbered as in the SMILES, hydrogens last, from a machine-learned potential, ±0.004 eV)**

COC(=O)[C@@]12CCNC[C@@H]1C[C@H](C[C@H]1CNCSC1)C2

conformer: shape | relative energy (eV)
- 1: C1-O2-C3-O4 0°; O2-C3-C5-C6 63°; C11-C12-C13-C14 -177°; C12-C13-C14-C15 175°; C3 on C5 equatorial; C20 on C5 axial; C11 on C10 equatorial; C13 on C14 equatorial | 0.000
- 2: C1-O2-C3-O4 -1°; O2-C3-C5-C6 52°; C11-C12-C13-C14 179°; C12-C13-C14-C15 174°; C3 on C5 axial; C20 on C5 equatorial; C11 on C10 axial; C13 on C14 equatorial | 0.012
- 3: C1-O2-C3-O4 0°; O2-C3-C5-C6 63°; C11-C12-C13-C14 -176°; C12-C13-C14-C15 178° | 0.035
- 4: C1-O2-C3-O4 1°; O2-C3-C5-C6 -171°; C11-C12-C13-C14 65°; C12-C13-C14-C15 148°; C3 on C5 axial; C20 on C5 equatorial; C11 on C10 axial; C13 on C14 equatorial | 0.071
- 5: C1-O2-C3-O4 0°; O2-C3-C5-C6 66°; C11-C12-C13-C14 171°; C12-C13-C14-C15 84°; C3 on C5 equatorial; C20 on C5 axial; C11 on C10 equatorial; C13 on C14 equatorial | 0.077

COC(=O)[C@@]12CCNC[C@@H]1O[C@@H](S(=O)(=O)c1cnccn1)CC2

- 1: C1-O2-C3-O4 0°; O2-C3-C5-C6 -172°; O11-C12-S13-O14 59°; C12-S13-C16-C17 125° | 0.000
- 2: C1-O2-C3-O4 0°; O2-C3-C5-C6 49°; O11-C12-S13-O14 59°; C12-S13-C16-C17 125° | 0.022
- 3: C1-O2-C3-O4 1°; O2-C3-C5-C6 -170°; O11-C12-S13-O14 164°; C12-S13-C16-C17 -105° | 0.095
- 4: C1-O2-C3-O4 1°; O2-C3-C5-C6 -172°; O11-C12-S13-O14 -178°; C12-S13-C16-C17 109° | 0.167

COC(=O)[C@@]12CCNC[C@@H]1O[C@H](S(=O)(=O)c1cnccn1)CC2

- 1: C1-O2-C3-O4 1°; O2-C3-C5-C6 85°; O11-C12-S13-O14 35°; C12-S13-C16-C17 129°; C3 on C5 equatorial; C23 on C5 axial; O11 on C10 equatorial; C3 on C5 axial; C6 on C5 equatorial; C9 on C10 axial; S13 on C12 axial | 0.000
- 2: C1-O2-C3-O4 0°; O2-C3-C5-C6 63°; O11-C12-S13-O14 -61°; C12-S13-C16-C17 -122° | 0.010
- 3: C1-O2-C3-O4 0°; O2-C3-C5-C6 41°; O11-C12-S13-O14 -60°; C12-S13-C16-C17 -122° | 0.013
- 4: C1-O2-C3-O4 2°; O2-C3-C5-C6 -55°; O11-C12-S13-O14 -166°; C12-S13-C16-C17 101° | 0.051
- 5: C1-O2-C3-O4 0°; O2-C3-C5-C6 59°; O11-C12-S13-O14 -168°; C12-S13-C16-C17 103° | 0.096